## Bond strengths (calculated, isolated molecules, 298.15 K, from a machine-learned potential, ±2 kJ/mol)

### CS(=O)c1ccncn1

bond: radicals formed; bond dissociation enthalpy (kJ/mol)
C-H: CS(=O)c1[c]cncn1 + [H] (hydrogen atom); 491.0
C-H: CS(=O)c1ccn[c]n1 + [H] (hydrogen atom); 458.1
C-H: CS(=O)c1c[c]ncn1 + [H] (hydrogen atom); 447.9
C-H: [CH2]S(=O)c1ccncn1 + [H] (hydrogen atom); 427.9
C-S: C[S]=O + [c]1ccncn1; 253.8
C-S: [CH3] (methyl radical) + O=[S]c1ccncn1; 221.2

### CS(=O)c1ncccn1

C-H: CS(=O)c1nc[c]cn1 + [H] (hydrogen atom); 480.6
C-H: CS(=O)c1n[c]ccn1 + [H] (hydrogen atom); 449.0
C-H: [CH2]S(=O)c1ncccn1 + [H] (hydrogen atom); 425.8
C-S: C[S]=O + [c]1ncccn1; 244.5
C-S: [CH3] (methyl radical) + O=[S]c1ncccn1; 214.5